**Isomers, calculated (isolated molecules, 298.15 K, machine-learned potential, ±0.2 kcal/mol)**

**C10H14F3NO2Si**

isomer: enthalpy above the lowest of these (kcal/mol)
C#C[C@H]1O[C@](C(F)(F)F)([Si](C)(C)C)[C@H]1C(N)=O: 2.7
C#C[C@H]1O[C@@](C(F)(F)F)([Si](C)(C)C)[C@@H]1C(N)=O: 0.4
C#C[C@H]1O[C@@](C(F)(F)F)([Si](C)(C)C)[C@H]1C(N)=O: 0.2
C#C[C@H]1O[C@](C(F)(F)F)([Si](C)(C)C)[C@@H]1C(N)=O: 0.0

**C7H11ClO2**

CC[C@H](O)/C=C\C(=O)CCl: 0.3
CC[C@H](O)/C=C/C(=O)CCl: 0.0

**C8H10O**

C=C/C=C(\C=O)CC=C: 2.4
C=C/C=C(/C=O)CC=C: 0.0

**C5H9NO3**

CC(=O)C/C(CO)=N/O: 0.2
CC(=O)C/C(CO)=N\O: 0.0